Vibrations (computed, gas phase, harmonic)

C(#Cc1cccc2cnnnc12)c1cccc2ncccc12, C18H10N4:

Vibrational wavenumbers, cm⁻¹: 23, 35, 40, 97, 100, 146, 167, 177, 196, 235, 292, 323, 371, 379, 415, 449, 458, 474, 477, 499, 506, 546, 562, 572, 575, 585, 605, 663, 679, 681, 744, 761, 787, 821, 823, 828, 840, 842, 851, 890, 928, 930, 945, 965, 983, 996, 1001, 1018, 1027, 1058, 1072, 1078, 1122, 1164, 1170, 1184, 1208, 1226, 1250, 1256, 1270, 1298, 1339, 1355, 1377, 1395, 1402, 1429, 1437, 1465, 1495, 1504, 1537, 1584, 1614, 1630, 1637, 1643, 1652, 2272, 3163, 3166, 3180, 3189, 3191, 3201, 3203, 3208, 3212, 3214
Zero-point energy: 6.407 eV
Entropy at 298.15 K (vibrations below 60 cm^-1 counted as 60): 531.8 J/(mol K)
Rotational constants (GHz): 0.608, 0.159, 0.126

NC#CO[C@@H](Cc1c[nH]nn1)/N=C/c1ccccc1, C13H13N5O:

Vibrational wavenumbers, cm⁻¹: 11, 25, 26, 28, 43, 86, 92, 104, 125, 189, 192, 224, 277, 312, 319, 334, 353, 369, 401, 410, 421, 496, 570, 580, 615, 626, 644, 677, 682, 704, 718, 746, 769, 800, 852, 861, 865, 909, 938, 986, 991, 996, 1012, 1017, 1037, 1041, 1046, 1053, 1073, 1098, 1131, 1139, 1174, 1191, 1218, 1220, 1253, 1264, 1292, 1329, 1334, 1336, 1350, 1356, 1376, 1394, 1428, 1479, 1486, 1497, 1532, 1613, 1629, 1652, 1657, 1699, 2383, 3018, 3032, 3069, 3126, 3175, 3184, 3195, 3205, 3210, 3290, 3548, 3639, 3673
Zero-point energy: 6.790 eV
Entropy at 298.15 K (vibrations below 60 cm^-1 counted as 60): 571.7 J/(mol K)
Rotational constants (GHz): 0.327, 0.315, 0.182